Enthalpies of isomers, computed (gas phase, 298.15 K):

**C5H6N2 (±0.007 eV)**

isomer: ΔH relative to the lowest isomer listed (eV)
N#C/C=C/C=C\N: 0.075
N#C/C=C\C=C/N: 0.067
N#C/C=C/C=C/N: 0.032
N#C/C=C\C=C\N: 0.000

**C11H16F3N5O2 (±0.013 eV)**

CC[C@H]1[C@H](NC(=O)c2cnn[nH]2)CNC[C@@H]1OC(F)(F)F: 0.124
CC[C@H]1[C@H](NC(=O)c2cnn[nH]2)CNC[C@H]1OC(F)(F)F: 0.110
CC[C@@H]1[C@H](NC(=O)c2cnn[nH]2)CNC[C@@H]1OC(F)(F)F: 0.017
CC[C@H]1[C@@H](NC(=O)c2cnn[nH]2)CNC[C@@H]1OC(F)(F)F: 0.000

**C7H16BN3O3 (±0.03 eV)**

C[C@]1(N(N)/C=N/O)CC[C@H](B(O)O)C1: 2.893
CN[C@H]1CCCN[C@@H]1B(O)O/C=N\O: 2.780
N[C@H]1C[C@@H]2[C@@H](CCN2B(O)O)NCO1: 0.000

**C9H19N3O2 (±0.01 eV)**

CC(=O)NCN(N)[C@H]1CCC[C@H](C)O1: 0.121
CC(=O)NCN(N)[C@H]1CCC[C@@H](C)O1: 0.000

**C13H14N2 (±0.03 eV)**

C#C[C@H](C=C)N/C=C\c1ccc(N)cc1: 3.245
NCc1ccc2ccc(C3CC3)cc2n1: 0.886
CCc1cnc(Cc2ccccc2)cn1: 0.376
NCc1ccc(Cc2ccccc2)cn1: 0.373
CC(C)(C)c1ccc2c(C#N)c[nH]c2c1: 0.024
CC(C)c1nccc(-c2ccccc2)n1: 0.000

**C12H18ClN3O3 (±0.013 eV)**

CC[C@H]1OC[C@H]2CC[C@@H](Cl)[C@]2(NCc2nnco2)O1: 0.519
CC[C@H]1OC[C@H]2CC[C@H](Cl)[C@]2(NCc2nnco2)O1: 0.469
CC[C@H]1OC[C@H]2CC[C@@H](Cl)[C@@]2(NCc2nnco2)O1: 0.098
CC[C@H]1OC[C@H]2CC[C@H](Cl)[C@@]2(NCc2nnco2)O1: 0.000